Heats of reaction (calculated, gas phase, 298.15 K, machine-learned potential, ±3 kJ/mol)

reaction: reaction enthalpy (kJ/mol)
COC(=O)c1ccc(CO)cc1S(C)(=O)=O -> COC(=O)c1ccc(C=O)cc1S(C)(=O)=O + [H][H] (hydrogen): 63.2
COC(=O)c1ccc(Cl)cc1CN + O (water) -> CO (methanol) + NCc1cc(Cl)ccc1C(=O)O: 17.8